Relaxed molecules, computed positions (Å). Atoms in no particular order

| atom | x (Å) | y (Å) | z (Å) |
| --- | --- | --- | --- |
| H1 | 1.306 | 1.838 | -0.296 |
| H2 | -0.411 | -2.503 | -2.932 |
| C3 | -0.387 | -1.799 | -0.900 |
| H4 | -0.394 | 1.882 | 2.916 |
| C5 | -1.221 | 2.369 | 0.515 |
| H6 | 2.046 | -0.440 | -0.779 |
| H7 | 0.851 | -3.221 | -1.921 |
| H8 | -0.675 | 3.305 | 0.308 |
| H9 | 1.115 | -2.375 | 0.492 |
| H10 | 2.052 | -0.180 | 0.944 |
| C11 | -1.709 | -1.613 | -0.859 |
| C12 | 0.302 | -2.302 | -2.135 |
| H13 | -0.140 | -1.333 | 1.161 |
| C14 | 0.342 | 1.646 | 2.150 |
| H15 | 1.030 | -1.577 | -2.505 |
| N16 | -0.338 | 1.293 | 0.919 |
| C17 | 0.605 | 0.996 | -0.149 |
| H18 | -1.761 | 2.080 | -0.384 |
| H19 | -1.945 | 2.567 | 1.305 |
| H20 | 0.943 | 0.812 | 2.507 |
| H21 | -2.333 | -1.827 | -1.716 |
| H22 | 0.028 | 0.892 | -1.070 |
| H23 | -2.189 | -1.240 | 0.035 |
| C24 | 1.392 | -0.286 | 0.081 |
| C25 | 0.488 | -1.504 | 0.287 |
| H26 | 1.002 | 2.519 | 2.024 |

Bonds of each atom but hydrogen, with their lengths:
C3: C11 1.336, C12 1.501, C25 1.504
C5: H8 1.103, N16 1.449, H18 1.088, H19 1.090
C11: C3 1.336, H21 1.081, H23 1.081
C12: H2 1.088, C3 1.501, H7 1.092, H15 1.092
C14: H4 1.088, N16 1.450, H20 1.088, H26 1.102
N16: C5 1.449, C14 1.450, C17 1.455
C17: H1 1.105, N16 1.455, H22 1.092, C24 1.522
C24: H6 1.091, H10 1.092, C17 1.522, C25 1.531
C25: C3 1.504, H9 1.093, H13 1.090, C24 1.531

Double bond: C3=C11

SMILES: C=C(C)CCCN(C)C

Atoms in the order of the SMILES: C11, C3, C12, C25, C24, C17, N16, C5, C14


| atom | x (Å) | y (Å) | z (Å) |
| --- | --- | --- | --- |
| H1 | 2.559 | 0.314 | -1.130 |
| H2 | 1.534 | -3.217 | 0.433 |
| C3 | 0.779 | -2.506 | 0.748 |
| C4 | -2.929 | 0.551 | 0.218 |
| C5 | 1.009 | 1.600 | -0.739 |
| C6 | -1.762 | 0.663 | 1.103 |
| O7 | 0.652 | 2.661 | -0.267 |
| H8 | 1.030 | -2.071 | 1.712 |
| H9 | -0.939 | 1.016 | -1.362 |
| N10 | -0.865 | -0.479 | 0.946 |
| H11 | -2.117 | 0.675 | 2.131 |
| N12 | -3.825 | 0.452 | -0.507 |
| C13 | -0.109 | -0.492 | -0.072 |
| H14 | 3.007 | 1.866 | -0.516 |
| H15 | -1.271 | 1.619 | 0.906 |
| C16 | 0.013 | 0.532 | -1.169 |
| O17 | 0.767 | -1.494 | -0.265 |
| N18 | 2.311 | 1.262 | -0.914 |
| H19 | -0.196 | -2.980 | 0.817 |
| H20 | 0.352 | 0.029 | -2.073 |

Bonds of each atom but hydrogen, with their lengths:
C3: H2 1.084, H8 1.087, O17 1.432, H19 1.086
C4: C6 1.469, N12 1.157
C5: O7 1.215, C16 1.522, N18 1.356
C6: C4 1.469, N10 1.461, H11 1.088, H15 1.093
O7: C5 1.215
N10: C6 1.461, C13 1.268
N12: C4 1.157
C13: N10 1.268, C16 1.506, O17 1.345
C16: C5 1.522, H9 1.085, C13 1.506, H20 1.089
O17: C3 1.432, C13 1.345
N18: H1 1.003, C5 1.356, H14 1.004

Double bonds: C5=O7, N10=C13
Triple bond: C4#N12

SMILES: CO/C(CC(N)=O)=N/CC#N

Atoms in the order of the SMILES: C3, O17, C13, C16, C5, N18, O7, N10, C6, C4, N12